**Conformers, computed (gas phase, atoms numbered as in the SMILES, hydrogens last, ±0.1 kcal/mol)**

COC(=O)CC(=O)NCF:

conformer: shape | ΔE (kcal/mol)
1: C1-O2-C3-O4 -1°; O2-C3-C5-C6 141°; C3-C5-C6-O7 -150°; C5-C6-N8-C9 -176°; C6-N8-C9-F10 88°; hydrogen bond N8-H···O4 1.98 Å | 0.00
2: C1-O2-C3-O4 1°; O2-C3-C5-C6 -144°; C3-C5-C6-O7 155°; C5-C6-N8-C9 -173°; C6-N8-C9-F10 92°; hydrogen bond N8-H···O4 1.98 Å | 0.12
3: C1-O2-C3-O4 2°; O2-C3-C5-C6 70°; C3-C5-C6-O7 130°; C5-C6-N8-C9 175°; C6-N8-C9-F10 -89° | 2.34
4: C1-O2-C3-O4 0°; O2-C3-C5-C6 -133°; C3-C5-C6-O7 97°; C5-C6-N8-C9 -3°; C6-N8-C9-F10 -80° | 3.30
5: C1-O2-C3-O4 5°; O2-C3-C5-C6 82°; C3-C5-C6-O7 1°; C5-C6-N8-C9 13°; C6-N8-C9-F10 75° | 4.42

COC(=O)CC(=O)NCNC(C)=O:

1: C1-O2-C3-O4 4°; O2-C3-C5-C6 89°; C3-C5-C6-O7 118°; C5-C6-N8-C9 160°; C6-N8-C9-N10 -62° | 0.00
2: C1-O2-C3-O4 -1°; O2-C3-C5-C6 166°; C3-C5-C6-O7 -90°; C5-C6-N8-C9 -161°; C6-N8-C9-N10 69° | 0.81
3: C1-O2-C3-O4 4°; O2-C3-C5-C6 64°; C3-C5-C6-O7 35°; C5-C6-N8-C9 -171°; C6-N8-C9-N10 71° | 2.67

COC(=O)CC(=O)NC[Si](C)(C)C:

1: C1-O2-C3-O4 -1°; O2-C3-C5-C6 140°; C3-C5-C6-O7 -145°; C5-C6-N8-C9 -176°; C6-N8-C9-Si10 97°; hydrogen bond N8-H···O4 1.99 Å | 0.00
2: C1-O2-C3-O4 -1°; O2-C3-C5-C6 135°; C3-C5-C6-O7 -142°; C5-C6-N8-C9 -175°; C6-N8-C9-Si10 97°; hydrogen bond N8-H···O4 2.01 Å | 0.01
3: C1-O2-C3-O4 -1°; O2-C3-C5-C6 151°; C3-C5-C6-O7 -164°; C5-C6-N8-C9 178°; C6-N8-C9-Si10 -95°; hydrogen bond N8-H···O4 1.95 Å | 0.23
4: C1-O2-C3-O4 1°; O2-C3-C5-C6 -151°; C3-C5-C6-O7 164°; C5-C6-N8-C9 -177°; C6-N8-C9-Si10 127°; hydrogen bond N8-H···O4 1.94 Å | 0.47

COC(=O)CC(=O)NCc1ccc(C)cc1:

1: C1-O2-C3-O4 -1°; O2-C3-C5-C6 155°; C3-C5-C6-O7 -160°; C5-C6-N8-C9 -179°; C6-N8-C9-C10 89°; hydrogen bond N8-H···O4 1.95 Å | 0.00
2: C1-O2-C3-O4 1°; O2-C3-C5-C6 -149°; C3-C5-C6-O7 163°; C5-C6-N8-C9 -176°; C6-N8-C9-C10 96°; hydrogen bond N8-H···O4 1.97 Å | 0.07
3: C1-O2-C3-O4 -1°; O2-C3-C5-C6 149°; C3-C5-C6-O7 -163°; C5-C6-N8-C9 174°; C6-N8-C9-C10 -89°; hydrogen bond N8-H···O4 1.97 Å | 0.10
4: C1-O2-C3-O4 -1°; O2-C3-C5-C6 145°; C3-C5-C6-O7 -155°; C5-C6-N8-C9 179°; C6-N8-C9-C10 -169°; hydrogen bond N8-H···O4 1.99 Å | 0.79
5: C1-O2-C3-O4 7°; O2-C3-C5-C6 75°; C3-C5-C6-O7 104°; C5-C6-N8-C9 157°; C6-N8-C9-C10 -87° | 1.79

COC(=O)CC(=O)NCc1ccc(Cl)cc1:

1: C1-O2-C3-O4 1°; O2-C3-C5-C6 -151°; C3-C5-C6-O7 156°; C5-C6-N8-C9 179°; C6-N8-C9-C10 -87°; hydrogen bond N8-H···O4 1.95 Å | 0.00
2: C1-O2-C3-O4 -1°; O2-C3-C5-C6 145°; C3-C5-C6-O7 -160°; C5-C6-N8-C9 177°; C6-N8-C9-C10 -91°; hydrogen bond N8-H···O4 1.97 Å | 0.12
3: C1-O2-C3-O4 1°; O2-C3-C5-C6 -155°; C3-C5-C6-O7 164°; C5-C6-N8-C9 -178°; C6-N8-C9-C10 93°; hydrogen bond N8-H···O4 1.95 Å | 0.16
4: C1-O2-C3-O4 2°; O2-C3-C5-C6 76°; C3-C5-C6-O7 125°; C5-C6-N8-C9 174°; C6-N8-C9-C10 -94° | 2.15

COC(=O)CC(=O)NCc1ccc(OC)cc1:

1: C1-O2-C3-O4 0°; O2-C3-C5-C6 135°; C3-C5-C6-O7 -145°; C5-C6-N8-C9 -178°; C6-N8-C9-C10 90°; hydrogen bond N8-H···O4 2.01 Å | 0.00
2: C1-O2-C3-O4 -1°; O2-C3-C5-C6 150°; C3-C5-C6-O7 -156°; C5-C6-N8-C9 -178°; C6-N8-C9-C10 88°; hydrogen bond N8-H···O4 1.96 Å | 0.06
3: C1-O2-C3-O4 1°; O2-C3-C5-C6 -157°; C3-C5-C6-O7 161°; C5-C6-N8-C9 177°; C6-N8-C9-C10 -84°; hydrogen bond N8-H···O4 1.94 Å | 0.12
4: C1-O2-C3-O4 -1°; O2-C3-C5-C6 163°; C3-C5-C6-O7 -172°; C5-C6-N8-C9 176°; C6-N8-C9-C10 -93°; hydrogen bond N8-H···O4 1.94 Å | 0.22
5: C1-O2-C3-O4 1°; O2-C3-C5-C6 -165°; C3-C5-C6-O7 169°; C5-C6-N8-C9 -179°; C6-N8-C9-C10 -163°; hydrogen bond N8-H···O4 1.95 Å | 1.10